Computed vibrations (isolated molecules, harmonic)

**CN[C@H](C)c1cccc([C@@H](C)OCC(=O)c2ccccc2)c1, C19H23NO2**

Vibrational wavenumbers, cm⁻¹: 14, 23, 29, 36, 47, 82, 88, 101, 127, 150, 156, 176, 211, 231, 235, 240, 254, 279, 281, 302, 319, 378, 409, 415, 433, 443, 467, 473, 503, 533, 566, 590, 621, 624, 656, 685, 703, 722, 737, 739, 786, 787, 815, 840, 864, 894, 927, 934, 941, 950, 995, 998, 1007, 1010, 1015, 1018, 1021, 1025, 1046, 1075, 1080, 1094, 1097, 1104, 1112, 1139, 1143, 1157, 1175, 1179, 1182, 1183, 1199, 1233, 1266, 1270, 1308, 1320, 1332, 1342, 1347, 1354, 1355, 1375, 1384, 1394, 1406, 1413, 1460, 1476, 1482, 1483, 1486, 1492, 1497, 1502, 1502, 1508, 1524, 1529, 1532, 1628, 1639, 1648, 1656, 1734, 2926, 2970, 2993, 3032, 3040, 3046, 3089, 3096, 3110, 3128, 3130, 3132, 3133, 3164, 3174, 3180, 3182, 3193, 3196, 3202, 3209, 3218, 3533
Zero-point energy: 239.9 kcal/mol
Entropy at 298.15 K (vibrations below 60 cm^-1 counted as 60): 631.9 J/(mol K)
Rotational constants (GHz): 0.471, 0.169, 0.143

**CN[C@H](C)c1nc(C(=O)O[C@H]2CCCO[C@H]2CN)no1, C12H20N4O4**

Vibrational wavenumbers, cm⁻¹: 14, 22, 39, 44, 71, 78, 98, 127, 131, 150, 177, 188, 213, 226, 232, 241, 271, 298, 309, 318, 340, 368, 386, 408, 460, 476, 492, 516, 537, 594, 637, 660, 675, 759, 785, 798, 816, 848, 863, 873, 906, 919, 929, 950, 955, 979, 1006, 1017, 1023, 1038, 1053, 1061, 1087, 1103, 1107, 1123, 1142, 1152, 1186, 1191, 1198, 1220, 1232, 1236, 1248, 1310, 1322, 1342, 1347, 1351, 1355, 1368, 1377, 1382, 1403, 1405, 1413, 1414, 1420, 1444, 1465, 1481, 1487, 1493, 1502, 1506, 1507, 1510, 1519, 1523, 1532, 1626, 1676, 1810, 2982, 2986, 3009, 3044, 3045, 3047, 3052, 3059, 3081, 3083, 3096, 3098, 3111, 3114, 3128, 3135, 3142, 3509, 3544, 3595
Zero-point energy: 211.2 kcal/mol
Entropy at 298.15 K (vibrations below 60 cm^-1 counted as 60): 610.1 J/(mol K)
Rotational constants (GHz): 0.853, 0.139, 0.131

**CN[C@H](C)c1nc(C(=O)O[C@H]2CCCO[C@@H]2CN)no1, C12H20N4O4**

Vibrational wavenumbers, cm⁻¹: 9, 18, 28, 47, 54, 71, 96, 111, 129, 142, 163, 186, 211, 218, 239, 274, 284, 288, 300, 318, 348, 355, 399, 445, 463, 470, 484, 516, 544, 559, 605, 650, 659, 724, 793, 802, 814, 841, 872, 878, 901, 907, 923, 953, 979, 993, 996, 1016, 1020, 1042, 1057, 1079, 1096, 1106, 1107, 1146, 1161, 1162, 1167, 1178, 1210, 1219, 1227, 1231, 1254, 1261, 1310, 1320, 1340, 1353, 1360, 1372, 1382, 1393, 1395, 1404, 1414, 1416, 1431, 1440, 1462, 1481, 1484, 1487, 1493, 1500, 1502, 1511, 1513, 1529, 1534, 1620, 1669, 1805, 2959, 2989, 3006, 3040, 3042, 3046, 3052, 3058, 3082, 3090, 3095, 3106, 3109, 3113, 3130, 3133, 3145, 3499, 3549, 3584
Zero-point energy: 210.9 kcal/mol
Entropy at 298.15 K (vibrations below 60 cm^-1 counted as 60): 614.6 J/(mol K)
Rotational constants (GHz): 0.795, 0.136, 0.128